Calculated vibrations of C#CCCNC(=O)CCc1ccccc1, C13H15NO (isolated molecules, harmonic)

Harmonic vibrations (cm^-1): 25, 39, 45, 53, 75, 108, 127, 174, 195, 296, 320, 341, 351, 385, 412, 445, 487, 501, 556, 567, 628, 633, 636, 656, 707, 712, 764, 782, 812, 861, 875, 900, 926, 963, 988, 990, 1004, 1019, 1021, 1031, 1051, 1086, 1097, 1125, 1168, 1176, 1199, 1222, 1234, 1238, 1267, 1294, 1333, 1359, 1364, 1369, 1385, 1406, 1476, 1480, 1482, 1487, 1496, 1533, 1557, 1632, 1654, 1740, 2174, 3046, 3052, 3056, 3076, 3098, 3101, 3114, 3142, 3162, 3174, 3184, 3192, 3205, 3463, 3638
Zero-point energy: 157.5 kcal/mol
Entropy at 298.15 K (vibrations below 60 cm^-1 counted as 60): 508.4 J/(mol K)
Rotational constants (GHz): 0.732, 0.587, 0.403